## Computed bond lengths and angles of CS[C@@H](N[C@@H](O)c1ncno1)B(O)O (isolated molecules, atoms numbered as in the SMILES, hydrogens last)

bond: length (Å)
C1-S2: 1.801
S2-C3: 1.823
C3-N4: 1.448
N4-C5: 1.435
C5-O6: 1.413
C5-C7: 1.508
C7:N8: 1.294
N8:C9: 1.372
C9:N10: 1.302
N10:O11: 1.401
C3-B12: 1.589
B12-O13: 1.360
B12-O14: 1.355
O11:C7: 1.334

angle: value (degrees)
C1-S2-C3: 99.6
S2-C3-N4: 113.0
S2-C3-B12: 111.0
N4-C3-B12: 111.2
C3-N4-C5: 117.4
N4-C5-O6: 114.9
N4-C5-C7: 110.3
O6-C5-C7: 110.8
C5-C7-N8: 128.0
C5-C7-O11: 118.0
N8-C7-O11: 114.0
C7-N8-C9: 101.4
N8-C9-N10: 115.6
C9-N10-O11: 102.6